Reaction energies, calculated (isolated molecules, 298.15 K, machine-learned potential, ±0.03 eV)

reaction: reaction enthalpy (eV) | ΔG (eV) | log10 K
CN(C)c1ccc2cc(C#N)oc2c1 + C (methane) = C#N (hydrogen cyanide) + Cc1cc2ccc(N(C)C)cc2o1: 0.186 | 0.166 | -2.8